Bonds broken and formed, computed (gas phase, 298.15 K, bond dissociation enthalpies in kJ/mol, ±3 kJ/mol)

N#CC(O)C(=O)OCc1ccccc1 + hydrogen bromide (Br) -> N#CC(O)C(=O)Br + benzyl alcohol (OCc1ccccc1)
Broken: C-O in N#CC(O)C(=O)OCc1ccccc1 434, Br-H in hydrogen bromide (Br) 365
Formed: C-Br in N#CC(O)C(=O)Br 288, O-H in benzyl alcohol (OCc1ccccc1) 440
ΔH = 799 - 728 = 71 kJ/mol